Bonds broken and formed, computed (isolated molecules, 298.15 K, bond dissociation enthalpies in kJ/mol, from a machine-learned potential, ±2 kJ/mol)

CSSCc1ccc(C#N)cc1 + chloromethane (CCl) -> methane (C) + CSSC(Cl)c1ccc(C#N)cc1: ΔH -10 kJ/mol
  broken: H-C in CSSCc1ccc(C#N)cc1 357, C-Cl in chloromethane (CCl) 350
  formed: H-C in methane (C) 438, C-Cl in CSSC(Cl)c1ccc(C#N)cc1 279

CSSCc1ccc(C(F)(F)F)cc1 + chlorine (ClCl) -> CSSC(Cl)c1ccc(C(F)(F)F)cc1 + hydrogen chloride (Cl): ΔH -111 kJ/mol
  broken: C-H in CSSCc1ccc(C(F)(F)F)cc1 361, Cl-Cl in chlorine (ClCl) 242
  formed: C-Cl in CSSC(Cl)c1ccc(C(F)(F)F)cc1 283, H-Cl in hydrogen chloride (Cl) 431

ClCCSSCBr + hydrogen sulfide (S) -> SCSSCCCl + hydrogen bromide (Br): ΔH -6 kJ/mol
  broken: C-Br in ClCCSSCBr 266, S-H in hydrogen sulfide (S) 380
  formed: C-S in SCSSCCCl 287, Br-H in hydrogen bromide (Br) 365